# Enthalpies of isomers of C5H10O2 (calculated, isolated molecules, 298.15 K, ±0.17 kcal/mol)

isomer: relative enthalpy (kcal/mol)
CC[C@H]1O[C@H]1CO: 2.4
CC[C@H]1O[C@@H]1CO: 0.0